## Computed conformers of C=C[C@H](O/C=C/CN)S(C)(=O)=O (isolated molecules, atoms numbered as in the SMILES, hydrogens last, from a machine-learned potential, ±0.1 kcal/mol)

conformer	shape	ΔE (kcal/mol)
1	C1-C2-C3-O4 -3°; C2-C3-O4-C5 144°; C3-O4-C5-C6 14°; C5-C6-C7-N8 -116°; C6-C7-N8-H21 -64°	0.00
2	C1-C2-C3-O4 -3°; C2-C3-O4-C5 142°; C3-O4-C5-C6 17°; C5-C6-C7-N8 -10°; C6-C7-N8-H21 171°	0.60
3	C1-C2-C3-O4 -2°; C2-C3-O4-C5 157°; C3-O4-C5-C6 178°; C5-C6-C7-N8 -112°; C6-C7-N8-H21 -55°	1.03
4	C1-C2-C3-O4 -162°; C2-C3-O4-C5 157°; C3-O4-C5-C6 178°; C5-C6-C7-N8 -122°; C6-C7-N8-H21 -177°	1.24
5	C1-C2-C3-O4 -2°; C2-C3-O4-C5 96°; C3-O4-C5-C6 -171°; C5-C6-C7-N8 113°; C6-C7-N8-H21 64°	1.24